Enthalpies of isomers (computed, isolated molecules, 298.15 K, ±0.2 kcal/mol):

**C8H19N2O2P**

| isomer | enthalpy above the lowest of these (kcal/mol) |
| --- | --- |
| CP(C)[C@]1(NO)C[C@@H](CO)CCN1 | 1.8 |
| CP(C)[C@]1(NO)C[C@H](CO)CCN1 | 0.0 |

**C10H18O**

| isomer | enthalpy above the lowest of these (kcal/mol) |
| --- | --- |
| C=C[C@H](CCO)C[C@H](C)C=C | 0.4 |
| C=C[C@H](CCO)C[C@@H](C)C=C | 0.0 |